**Calculated bonds broken and formed (gas phase, 298.15 K, bond dissociation enthalpies in kJ/mol, machine-learned potential, ±2 kJ/mol)**

COC1CCCCC1CN + hydrogen ([H][H]) → methane (C) + NCC1CCCCC1O: ΔH -109.9 kJ/mol
  broken: C-O in COC1CCCCC1CN 345.5, H-H in hydrogen ([H][H]) 435.4
  formed: C-H in methane (C) 438.0, O-H in NCC1CCCCC1O 452.8